Computed tautomers (gas phase, 298.15 K, ±1.4 to 3 kJ/mol)

tautomer A,tautomer B,ΔH (A to B) (kJ/mol),ΔG (A to B) (kJ/mol)
O=C(NC(Br)CO)c1ccccc1,OCC(Br)N=C(O)c1ccccc1,50.9,51.5
CS(=O)C=C[N+](=O)[O-],CS(=O)C=C=[N+]([O-])O,151.6,149.5
O=C(O)C[N+](=O)[O-],O=C(O)C=[N+]([O-])O,20.0,26.0
O=C(O)C[N+](=O)[O-],[O-][N+](O)=C=C(O)O,269.5,265.8
O=C(O)C[N+](=O)[O-],O=[N+]([O-])C=C(O)O,36.4,42.4
CC(=O)c1ccc2nc(C#N)[nH]c2c1,C=C(O)c1ccc2[nH]c(C#N)nc2c1,52.6,53.9
CC(=O)c1ccc2nc(C#N)[nH]c2c1,CC(O)=c1ccc2c(c1)N=C(C#N)N=2,120.5,119.9
CC(=O)c1ccc2nc(C#N)[nH]c2c1,C=C(O)C1C=CC2=NC(C#N)=NC2=C1,194.9,194.9
CC(=O)c1ccc2nc(C#N)[nH]c2c1,C=C(O)c1ccc2nc(C#N)[nH]c2c1,50.3,51.6
CC(C)(C)c1cc2ccc(C(N)=O)cc2o1,CC(C)(C)c1cc2ccc(C(=N)O)cc2o1,47.3,48.3
CC(C)CC(=O)CCl,CC(C)C=C(O)CCl,36.5,37.2
CC(C)CC(=O)CCl,CC(C)CC(O)=CCl,24.8,26.7
FC(F)c1n[nH]nc1S,FC(F)c1n[nH][nH]c1=S,76.6,79.4
FC(F)c1n[nH]nc1S,FC(F)C1N=NNC1=S,61.4,64.3
FC(F)c1n[nH]nc1S,FC(F)C1NN=NC1=S,97.5,100.1
O=C(Cc1cccs1)NO,O=NC(O)Cc1cccs1,105.2,105.5
O=C(Cc1cccs1)NO,ONC(O)=Cc1cccs1,79.2,79.7
O=C(Cc1cccs1)NO,ON=C(O)Cc1cccs1,11.7,11.6